## Computed reaction enthalpies from bond strengths (isolated molecules, 298.15 K, bond dissociation enthalpies in kJ/mol, ±2 kJ/mol)

NC(=O)c1cccs1 (2-carbamoylthiophene) + Cl (hydrogen chloride) -> NC(=O)c1sccc1Cl + [H][H] (hydrogen)
Broken: C-H in NC(=O)c1cccs1 (2-carbamoylthiophene) 479, Cl-H in Cl (hydrogen chloride) 431
Formed: C-Cl in NC(=O)c1sccc1Cl 408, H-H in [H][H] (hydrogen) 435
ΔH = 910 - 843 = 67 kJ/mol

NCc1ccc(C2CC2)s1 + F (hydrogen fluoride) -> Fc1ccc(C2CC2)s1 + CN (methylamine)
Broken: C-C in NCc1ccc(C2CC2)s1 418, F-H in F (hydrogen fluoride) 570
Formed: C-F in Fc1ccc(C2CC2)s1 518, C-H in CN (methylamine) 388
ΔH = 988 - 906 = 82 kJ/mol